Reaction thermochemistry, calculated (gas phase, 298.15 K, ±4 kJ/mol)

{"reaction": "CN(C(=O)C1CCCCN1)c1ncncn1 + chlorine (ClCl) = CN(C(=O)C1NCCCC1Cl)c1ncncn1 + hydrogen chloride (Cl)", "type": "chlorination of a saturated carbon", "delta_h_kj_per_mol": -123.4, "gibbs_energy_of_reaction_kj_per_mol": -120.4}
{"reaction": "CN(C(=O)C1CCCCN1)c1ncncn1 + chlorine (ClCl) = O=C(C1CCCCN1)N(CCl)c1ncncn1 + hydrogen chloride (Cl)", "type": "chlorination of a saturated carbon", "delta_h_kj_per_mol": -121.1, "gibbs_energy_of_reaction_kj_per_mol": -116.5}
{"reaction": "CN(C(=O)C1CCCCN1)c1ncncn1 + chlorine (ClCl) = CN(C(=O)C1CCCCN1)c1ncnc(Cl)n1 + hydrogen chloride (Cl)", "type": "chlorination of the aromatic ring", "delta_h_kj_per_mol": -129.4, "gibbs_energy_of_reaction_kj_per_mol": -126.2}
{"reaction": "CN(C(=O)C1CCCCN1)c1ncncn1 + methane (C) = CC1CCCCN1 + CN(C=O)c1ncncn1", "type": "exchange of groups with methane", "delta_h_kj_per_mol": 4.0, "gibbs_energy_of_reaction_kj_per_mol": -7.0}
{"reaction": "CN(C(=O)C1CCCCN1)c1ncncn1 + water (O) = CNc1ncncn1 + O=C(O)C1CCCCN1", "type": "hydrolysis of the C(=O)-N bond", "delta_h_kj_per_mol": -27.7, "gibbs_energy_of_reaction_kj_per_mol": -37.4}
{"reaction": "CN(C(=O)C1CCCCN1)c1ncncn1 + nitric acid (O[N+](=O)[O-]) = CN(C(=O)C1CCCCN1)c1ncnc([N+](=O)[O-])n1 + water (O)", "type": "nitration of the aromatic ring with nitric acid", "delta_h_kj_per_mol": -107.4, "gibbs_energy_of_reaction_kj_per_mol": -100.6}
{"reaction": "CN(C(=O)N(CCO)c1ccccn1)c1[nH]nnc1F + methane (C) = ethanol (CCO) + CN(C(=O)N(C)c1[nH]nnc1F)c1ccccn1", "type": "exchange of groups with methane", "delta_h_kj_per_mol": 44.2, "gibbs_energy_of_reaction_kj_per_mol": 31.5}
{"reaction": "CN(C(=O)N(CCO)c1ccccn1)c1[nH]nnc1F + chlorine (ClCl) = CN(C(=O)N(CCO)c1cccc(Cl)n1)c1[nH]nnc1F + hydrogen chloride (Cl)", "type": "chlorination of the aromatic ring", "delta_h_kj_per_mol": -116.2, "gibbs_energy_of_reaction_kj_per_mol": -114.9}
{"reaction": "CN(C(=O)N(CCO)c1ccccn1)c1[nH]nnc1F + nitric acid (O[N+](=O)[O-]) = CN(C(=O)N(CCO)c1ccc([N+](=O)[O-])cn1)c1[nH]nnc1F + water (O)", "type": "nitration of the aromatic ring with nitric acid", "delta_h_kj_per_mol": -112.0, "gibbs_energy_of_reaction_kj_per_mol": -106.6}
{"reaction": "CN(C(=O)N(CCO)c1ccccn1)c1[nH]nnc1F + chlorine (ClCl) = CN(C(=O)N(CCO)c1ncccc1Cl)c1[nH]nnc1F + hydrogen chloride (Cl)", "type": "chlorination of the aromatic ring", "delta_h_kj_per_mol": -118.7, "gibbs_energy_of_reaction_kj_per_mol": -114.0}
{"reaction": "CN(C(=O)N(CCO)c1ccccn1)c1[nH]nnc1F + water (O) = CNc1[nH]nnc1F + O=C(O)N(CCO)c1ccccn1", "type": "hydrolysis of the C(=O)-N bond", "delta_h_kj_per_mol": 22.1, "gibbs_energy_of_reaction_kj_per_mol": 11.3}
{"reaction": "CN(C(=O)N(CCO)c1ccccn1)c1[nH]nnc1F + chlorine (ClCl) = CN(C(=O)N(c1ccccn1)C(Cl)CO)c1[nH]nnc1F + hydrogen chloride (Cl)", "type": "chlorination of a saturated carbon", "delta_h_kj_per_mol": -111.6, "gibbs_energy_of_reaction_kj_per_mol": -110.6}
{"reaction": "CN(C(=O)N(CCO)c1ccccn1)c1[nH]nnc1F = CN(C(=O)N(CC=O)c1ccccn1)c1[nH]nnc1F + hydrogen ([H][H])", "type": "loss of hydrogen from the alcohol", "delta_h_kj_per_mol": 78.1, "gibbs_energy_of_reaction_kj_per_mol": 40.1}
{"reaction": "CN(C(=O)N(CCO)c1ccccn1)c1[nH]nnc1F + water (O) = CN(C(=O)O)c1[nH]nnc1F + OCCNc1ccccn1", "type": "hydrolysis of the C(=O)-N bond", "delta_h_kj_per_mol": 4.6, "gibbs_energy_of_reaction_kj_per_mol": -8.9}
{"reaction": "CN(C(=O)O)c1sc(N=Cc2ncns2)nc1C(=O)CCl + chlorine (ClCl) = O=C(CCl)c1nc(N=Cc2ncns2)sc1N(CCl)C(=O)O + hydrogen chloride (Cl)", "type": "chlorination of a saturated carbon", "delta_h_kj_per_mol": -121.2, "gibbs_energy_of_reaction_kj_per_mol": -119.2}
{"reaction": "CN(C(=O)O)c1sc(N=Cc2ncns2)nc1C(=O)CCl + methylamine (CN) = CNC(=O)N(C)c1sc(N=Cc2ncns2)nc1C(=O)CCl + water (O)", "type": "condensation of the acid with methylamine", "delta_h_kj_per_mol": -25.1, "gibbs_energy_of_reaction_kj_per_mol": -23.8}
{"reaction": "CN(C(=O)O)c1sc(N=Cc2ncns2)nc1C(=O)CCl + nitric acid (O[N+](=O)[O-]) = CN(C(=O)O)c1sc(N=Cc2nc([N+](=O)[O-])ns2)nc1C(=O)CCl + water (O)", "type": "nitration of the aromatic ring with nitric acid", "delta_h_kj_per_mol": -82.4, "gibbs_energy_of_reaction_kj_per_mol": -74.7}
{"reaction": "CN(C(=O)O)c1sc(N=Cc2ncns2)nc1C(=O)CCl + water (O) = CN(C(=O)O)c1sc(N=Cc2ncns2)nc1C(=O)CO + hydrogen chloride (Cl)", "type": "exchange of chlorine for hydroxyl", "delta_h_kj_per_mol": 4.5, "gibbs_energy_of_reaction_kj_per_mol": 7.2}
{"reaction": "CN(C(=O)O)c1sc(N=Cc2ncns2)nc1C(=O)CCl + water (O) = CN(C(=O)O)c1sc(N=Cc2ncns2)nc1C(O)(O)CCl", "type": "hydration of the carbonyl group", "delta_h_kj_per_mol": -25.8, "gibbs_energy_of_reaction_kj_per_mol": 21.9}
{"reaction": "CN(C(=O)O)c1sc(N=Cc2ncns2)nc1C(=O)CCl + methanol (CO) = COC(=O)N(C)c1sc(N=Cc2ncns2)nc1C(=O)CCl + water (O)", "type": "esterification with methanol", "delta_h_kj_per_mol": -23.6, "gibbs_energy_of_reaction_kj_per_mol": -16.7}
{"reaction": "CN(C(=O)O)c1sc(N=Cc2ncns2)nc1C(=O)CCl + chlorine (ClCl) = CN(C(=O)O)c1sc(N=Cc2nc(Cl)ns2)nc1C(=O)CCl + hydrogen chloride (Cl)", "type": "chlorination of the aromatic ring", "delta_h_kj_per_mol": -112.7, "gibbs_energy_of_reaction_kj_per_mol": -109.0}
{"reaction": "CN(C(=O)c1nnon1)C(C)(C)CSCC(C)(C)N + hydrogen peroxide (OO) = CN(C(=O)c1nnon1)C(C)(C)CS(=O)CC(C)(C)N + water (O)", "type": "oxidation of the sulfur atom with hydrogen peroxide", "delta_h_kj_per_mol": -211.0, "gibbs_energy_of_reaction_kj_per_mol": -205.9}
{"reaction": "CN(C(=O)c1nnon1)C(C)(C)CSCC(C)(C)N + water (O) = CNC(C)(C)CSCC(C)(C)N + O=C(O)c1nnon1", "type": "hydrolysis of the C(=O)-N bond", "delta_h_kj_per_mol": 32.8, "gibbs_energy_of_reaction_kj_per_mol": 19.7}
{"reaction": "CN(C(=O)c1nnon1)C(C)(C)CSCC(C)(C)N + methane (C) = CC(C)N + CCSCC(C)(C)N(C)C(=O)c1nnon1", "type": "exchange of groups with methane", "delta_h_kj_per_mol": 28.7, "gibbs_energy_of_reaction_kj_per_mol": 13.9}
{"reaction": "CN(C(=O)c1nnon1)C(C)(C)CSCC(C)(C)N + chlorine (ClCl) = CN(C(=O)c1nnon1)C(C)(CCl)CSCC(C)(C)N + hydrogen chloride (Cl)", "type": "chlorination of a saturated carbon", "delta_h_kj_per_mol": -111.9, "gibbs_energy_of_reaction_kj_per_mol": -111.4}
{"reaction": "CN(C(=O)c1nnon1)C(C)(C)CSCC(C)(C)N + methane (C) = ethane (CC) + CC(CSCC(C)(C)N)N(C)C(=O)c1nnon1", "type": "exchange of groups with methane", "delta_h_kj_per_mol": 10.0, "gibbs_energy_of_reaction_kj_per_mol": 0.0}
{"reaction": "CN(C(=O)c1nnon1)C(C)(C)CSCC(C)(C)N + chlorine (ClCl) = CN(C(=O)c1nnon1)C(C)(C)CSCC(C)(N)CCl + hydrogen chloride (Cl)", "type": "chlorination of a saturated carbon", "delta_h_kj_per_mol": -119.5, "gibbs_energy_of_reaction_kj_per_mol": -116.4}
{"reaction": "CN(C(NCc1conn1)P(C)C)C1(CF)CCCCC1 + chlorine (ClCl) = CN(C(NCc1nnoc1Cl)P(C)C)C1(CF)CCCCC1 + hydrogen chloride (Cl)", "type": "chlorination of the aromatic ring", "delta_h_kj_per_mol": -87.4, "gibbs_energy_of_reaction_kj_per_mol": -83.1}
{"reaction": "CN(C(NCc1conn1)P(C)C)C1(CF)CCCCC1 + methane (C) = fluoromethane (CF) + CN(C(NCc1conn1)P(C)C)C1(C)CCCCC1", "type": "exchange of groups with methane", "delta_h_kj_per_mol": 31.3, "gibbs_energy_of_reaction_kj_per_mol": 27.2}
{"reaction": "CN(C(NCc1conn1)P(C)C)C1(CF)CCCCC1 + methane (C) = CNC(N(C)C1(CF)CCCCC1)P(C)C + Cc1conn1", "type": "exchange of groups with methane", "delta_h_kj_per_mol": 20.0, "gibbs_energy_of_reaction_kj_per_mol": 6.1}
{"reaction": "CN(C(NCc1conn1)P(C)C)C1(CF)CCCCC1 + chlorine (ClCl) = CN(C1(CF)CCCCC1)C(Cl)(NCc1conn1)P(C)C + hydrogen chloride (Cl)", "type": "chlorination of a saturated carbon", "delta_h_kj_per_mol": -98.6, "gibbs_energy_of_reaction_kj_per_mol": -95.8}
{"reaction": "CN(C(NCc1conn1)P(C)C)C1(CF)CCCCC1 + nitric acid (O[N+](=O)[O-]) = CN(C(NCc1nnoc1[N+](=O)[O-])P(C)C)C1(CF)CCCCC1 + water (O)", "type": "nitration of the aromatic ring with nitric acid", "delta_h_kj_per_mol": -70.3, "gibbs_energy_of_reaction_kj_per_mol": -63.1}
{"reaction": "CN(C(NCc1conn1)P(C)C)C1(CF)CCCCC1 + chlorine (ClCl) = CN(C(NCc1conn1)P(C)C)C1(CF)CCCCC1Cl + hydrogen chloride (Cl)", "type": "chlorination of a saturated carbon", "delta_h_kj_per_mol": -100.8, "gibbs_energy_of_reaction_kj_per_mol": -98.8}
{"reaction": "CN(C(S)=Cn1cccn1)c1ccc(C(F)F)cc1 + water (O) = CN(c1ccc(C(F)F)cc1)C(S)C(O)n1cccn1", "type": "addition of water to the C=C bond", "delta_h_kj_per_mol": -36.2, "gibbs_energy_of_reaction_kj_per_mol": 13.2}
{"reaction": "CN(C(S)=Cn1cccn1)c1ccc(C(F)F)cc1 + chlorine (ClCl) = CN(C(S)=Cn1cc(Cl)cn1)c1ccc(C(F)F)cc1 + hydrogen chloride (Cl)", "type": "chlorination of the aromatic ring", "delta_h_kj_per_mol": -102.8, "gibbs_energy_of_reaction_kj_per_mol": -98.9}
{"reaction": "CN(C(S)=Cn1cccn1)c1ccc(C(F)F)cc1 + water (O) = CN(c1ccc(C(F)F)cc1)C(O)(S)Cn1cccn1", "type": "addition of water to the C=C bond", "delta_h_kj_per_mol": -45.3, "gibbs_energy_of_reaction_kj_per_mol": 6.0}
{"reaction": "CN(C(S)=Cn1cccn1)c1ccc(C(F)F)cc1 + hydrogen bromide (Br) = CN(c1ccc(C(F)F)cc1)C(S)C(Br)n1cccn1", "type": "addition of hydrogen bromide to the C=C bond", "delta_h_kj_per_mol": -46.8, "gibbs_energy_of_reaction_kj_per_mol": 0.4}
{"reaction": "CN(C(S)=Cn1cccn1)c1ccc(C(F)F)cc1 + chlorine (ClCl) = FC(F)c1ccc(N(CCl)C(S)=Cn2cccn2)cc1 + hydrogen chloride (Cl)", "type": "chlorination of a saturated carbon", "delta_h_kj_per_mol": -131.8, "gibbs_energy_of_reaction_kj_per_mol": -127.5}
{"reaction": "CN(C(S)=Cn1cccn1)c1ccc(C(F)F)cc1 + hydrogen chloride (Cl) = CN(c1ccc(C(F)F)cc1)C(S)(Cl)Cn1cccn1", "type": "addition of hydrogen chloride to the C=C bond", "delta_h_kj_per_mol": -31.7, "gibbs_energy_of_reaction_kj_per_mol": 16.4}
{"reaction": "CN(C(S)=Cn1cccn1)c1ccc(C(F)F)cc1 + bromine (BrBr) = CN(c1ccc(C(F)F)cc1)C(S)(Br)C(Br)n1cccn1", "type": "addition of bromine to the C=C bond", "delta_h_kj_per_mol": -73.2, "gibbs_energy_of_reaction_kj_per_mol": -22.7}
{"reaction": "CN(C(S)=Cn1cccn1)c1ccc(C(F)F)cc1 + hydrogen bromide (Br) = CN(c1ccc(C(F)F)cc1)C(S)(Br)Cn1cccn1", "type": "addition of hydrogen bromide to the C=C bond", "delta_h_kj_per_mol": -50.1, "gibbs_energy_of_reaction_kj_per_mol": -2.9}